Proton affinities (calculated, isolated molecules, 298.15 K, ±0.4 kcal/mol):

CP(C)C=CS:

| ion formed | atom | proton affinity (kcal/mol) |
| --- | --- | --- |
| C[PH+](C)C=CS | P | 228.0 |
| CP(C)C=C[SH2+] | S | 189.3 |

CC(C(N)=O)C(=O)O:

| ion formed | atom | proton affinity (kcal/mol) |
| --- | --- | --- |
| CC(C(=O)O)C(N)=[OH+] | O | 212.7 |